Tautomeric equilibria (calculated, isolated molecules, 298.15 K, machine-learned potential, ±0.02 eV)

tautomer A	tautomer B	ΔH (A to B) (eV)	ΔG (A to B) (eV)
NCNC(=O)NCCc1ccccc1	NCNC(O)=NCCc1ccccc1	0.800	0.769
NCNC(=O)NCCc1ccccc1	NCN=C(O)NCCc1ccccc1	0.607	0.632
NCNC(=O)NCS	NCNC(O)=NCS	0.619	0.638
NCNC(=O)NCS	NCN=C(O)NCS	0.543	0.574
O=C(NCBr)NCBr	OC(=NCBr)NCBr	0.580	0.572
O=C(NCBr)NCC(F)(F)F	OC(=NCBr)NCC(F)(F)F	0.596	0.603
O=C(NCBr)NCC(F)(F)F	OC(=NCC(F)(F)F)NCBr	0.683	0.706
O=C(NCBr)NCC1CC1	OC(=NCC1CC1)NCBr	0.719	0.732
O=C(NCBr)NCC1CC1	OC(=NCBr)NCC1CC1	0.610	0.596
O=C(NCBr)NCCO	OCCN=C(O)NCBr	0.577	0.584
O=C(NCBr)NCCO	OCCNC(O)=NCBr	0.617	0.603